## Conformers (computed, gas phase, atoms numbered as in the SMILES, hydrogens last, ±0.4 kJ/mol)

### C(=C/C=C/[C@H]1CO1)/C=C/[C@H]1CO1

conformer: shape | relative energy (kJ/mol)
1: C1-C2-C3-C4 180°; C3-C4-C5-C6 152°; C2-C1-C8-C9 180°; C8-C9-C10-C11 -68° | 0.0
2: C1-C2-C3-C4 180°; C3-C4-C5-C6 -66°; C2-C1-C8-C9 180°; C8-C9-C10-C11 -66° | 2.7
3: C1-C2-C3-C4 -41°; C3-C4-C5-C6 -71°; C2-C1-C8-C9 175°; C8-C9-C10-C11 -66° | 15.2

### C(=C/C=C/[C@@H]1CO1)/C=C/[C@H]1CO1

1: C1-C2-C3-C4 -179°; C3-C4-C5-C6 -151°; C2-C1-C8-C9 179°; C8-C9-C10-C11 152° | 0.0
2: C1-C2-C3-C4 -179°; C3-C4-C5-C6 -151°; C2-C1-C8-C9 180°; C8-C9-C10-C11 -67° | 1.3
3: C1-C2-C3-C4 180°; C3-C4-C5-C6 68°; C2-C1-C8-C9 -180°; C8-C9-C10-C11 -68° | 4.5
4: C1-C2-C3-C4 179°; C3-C4-C5-C6 -39°; C2-C1-C8-C9 -180°; C8-C9-C10-C11 -66° | 11.0
5: C1-C2-C3-C4 175°; C3-C4-C5-C6 70°; C2-C1-C8-C9 -41°; C8-C9-C10-C11 -70° | 17.0

### C[C@]1(NO)CCC[C@H]2NCC[C@]21S(N)(=O)=O

1: C1-C2-N3-O4 -54°; C2-N3-O4-H21 -125°; C11-C12-S13-N14 -38°; C12-S13-N14-H34 78°; C1 on C2 axial; N3 on C2 equatorial; N9 on C8 equatorial; C11 on C12 axial; S13 on C12 equatorial; hydrogen bond N3-H···O15 2.07 Å; hydrogen bond N14-H···N9 2.15 Å | 0.0
2: C1-C2-N3-O4 -176°; C2-N3-O4-H21 126°; C11-C12-S13-N14 -36°; C12-S13-N14-H34 -52°; C1 on C2 axial; N3 on C2 equatorial; N9 on C8 equatorial; C11 on C12 axial; S13 on C12 equatorial; hydrogen bond N3-H···O15 2.04 Å; hydrogen bond N14-H···N9 2.17 Å | 0.3
3: C1-C2-N3-O4 -53°; C2-N3-O4-H21 -125°; C11-C12-S13-N14 -31°; C12-S13-N14-H34 -80°; C1 on C2 axial; N3 on C2 equatorial; N9 on C8 equatorial; C11 on C12 axial; S13 on C12 equatorial; hydrogen bond N3-H···O15 2.07 Å | 2.6
4: C1-C2-N3-O4 -175°; C2-N3-O4-H21 125°; C11-C12-S13-N14 -30°; C12-S13-N14-H34 152°; C1 on C2 axial; N3 on C2 equatorial; N9 on C8 equatorial; C11 on C12 axial; S13 on C12 equatorial; hydrogen bond N3-H···O15 2.05 Å | 3.4

### C[C@]1(NO)CCC[C@H]2NCC[C@@]21S(N)(=O)=O

1: C1-C2-N3-O4 46°; C2-N3-O4-H21 132°; C11-C12-S13-N14 -67°; C12-S13-N14-H34 72°; C1 on C2 axial; N3 on C2 equatorial; N9 on C8 equatorial; C11 on C12 equatorial; S13 on C12 axial; hydrogen bond N9-H···O15 2.19 Å | 0.0
2: C1-C2-N3-O4 45°; C2-N3-O4-H21 97°; C11-C12-S13-N14 -179°; C12-S13-N14-H34 -154°; hydrogen bond O4-H···O15 1.84 Å; hydrogen bond N9-H···O16 2.17 Å | 5.9
3: C1-C2-N3-O4 47°; C2-N3-O4-H21 97°; C11-C12-S13-N14 -174°; C12-S13-N14-H34 54°; hydrogen bond O4-H···O15 1.84 Å; hydrogen bond N9-H···O16 2.14 Å | 6.3
4: C1-C2-N3-O4 67°; C2-N3-O4-H21 -126°; C11-C12-S13-N14 36°; C12-S13-N14-H34 76°; C1 on C2 axial; N3 on C2 equatorial; N9 on C8 equatorial; C11 on C12 equatorial; S13 on C12 axial; hydrogen bond N3-H···O15 2.05 Å | 6.5
5: C1-C2-N3-O4 -58°; C2-N3-O4-H21 120°; C11-C12-S13-N14 -63°; C12-S13-N14-H34 79°; hydrogen bond N3-H···O16 2.12 Å; hydrogen bond N9-H···O15 2.22 Å | 12.1